Computed geometry (gas phase, Å, at the energy minimum)

**NNc1nc(/N=C\c2cccc3ccccc23)sc1NN, C14H14N6S**

35
C14H14N6S
S 3.0421 -0.3106 -0.3164
N 3.1736 2.2043 0.7564
C -1.0469 -2.2662 -0.6020
H 5.0625 1.8910 1.4029
C 2.5119 0.9782 0.6946
H -4.5702 -0.6922 -0.1327
N 1.4453 -2.4459 -0.4500
C -0.7477 0.8488 -2.6588
C -3.3008 -2.3546 0.2931
C -2.6340 -0.4581 -1.0553
N 0.5711 1.4491 2.1538
H 1.5695 1.4700 3.9153
H -1.7949 -3.8780 0.5660
H 0.8537 2.8848 3.4869
C -2.9416 0.7810 -1.6699
C -2.0180 1.4267 -2.4486
H -2.2614 2.3729 -2.9106
C 1.5988 -1.1780 0.0888
H -4.0410 -2.8804 0.8794
C -3.5948 -1.1408 -0.2683
C -0.4216 -0.3479 -2.0743
C -2.0238 -2.9230 0.1104
N 0.8159 -0.5840 0.9477
C -1.3467 -1.0254 -1.2416
N 4.5728 2.0695 0.5318
N 1.3788 2.0956 3.1385
H 2.9363 2.6541 1.6343
C 1.3277 0.6329 1.2935
H -0.1670 0.8849 2.5565
H 0.5512 -0.7825 -2.2540
H 0.2649 -3.9592 -1.0167
H -0.0263 1.3532 -3.2862
H -3.9247 1.2061 -1.5144
H 4.9055 2.9425 0.1499
C 0.2799 -2.9187 -0.7001

Rotational constants (GHz): 0.473, 0.205, 0.194

**O[C@@H]1CCC[C@H]1Br, C5H9BrO**

16
C5H9BrO
C -0.2629 0.5049 1.4185
C -0.7997 -0.8281 0.8421
C 0.1864 0.3635 -0.9722
C 0.0558 -1.0341 -0.3928
C 0.5221 1.1801 0.2687
H -1.8413 -0.7251 0.5388
H 0.9460 -0.0469 -2.6988
H -0.7903 0.6621 -1.3706
Br -0.6893 -2.2880 -1.6768
H -0.7371 -1.6608 1.5381
H 0.2765 2.2313 0.1404
H -1.0837 1.1279 1.7663
H 0.3869 0.3259 2.2722
O 1.1889 0.5027 -1.9483
H 1.5975 1.1077 0.4305
H 1.0444 -1.4231 -0.1560

Rotational constants (GHz): 3.100, 1.148, 0.873